# Conformers, calculated (gas phase, atoms numbered as in the SMILES, hydrogens last, ±0.1 kcal/mol)

## CN(C)[C@@H](C#N)CC#N

conformer: shape | energy above the lowest (kcal/mol)
- 1: C1-N2-C4-C5 69°; N2-C4-C7-C8 57° | 0.00
- 2: C1-N2-C4-C5 67°; N2-C4-C7-C8 166° | 0.34
- 3: C1-N2-C4-C5 66°; N2-C4-C7-C8 -78° | 1.33
- 4: C1-N2-C4-C5 -66°; N2-C4-C7-C8 70° | 2.59
- 5: C1-N2-C4-C5 -179°; N2-C4-C7-C8 87° | 2.66

## CC(C)(CN)S(C)(=O)=O

- 1: C1-C2-C4-N5 -41°; C2-C4-N5-H18 173°; C1-C2-S6-C7 -52°; hydrogen bond N5-H···O9 2.22 Å | 0.00
- 2: C1-C2-C4-N5 171°; C2-C4-N5-H18 -68°; C1-C2-S6-C7 57°; hydrogen bond N5-H···O9 2.20 Å | 0.00
- 3: C1-C2-C4-N5 -58°; C2-C4-N5-H18 88°; C1-C2-S6-C7 67° | 0.68
- 4: C1-C2-C4-N5 -64°; C2-C4-N5-H18 57°; C1-C2-S6-C7 -61° | 1.39
- 5: C1-C2-C4-N5 -63°; C2-C4-N5-H18 61°; C1-C2-S6-C7 61° | 1.64

## CC[C@@H]1C[C@@H]([P@@](C)C[Si](C)(C)C)[C@@H]1CCO

- 1: C1-C2-C3-C4 -179°; C4-C5-P6-C7 179°; C5-P6-C8-Si9 171°; P6-C8-Si9-C10 56°; C5-C13-C14-C15 83° | 0.00
- 2: C1-C2-C3-C4 180°; C4-C5-P6-C7 167°; C5-P6-C8-Si9 74°; P6-C8-Si9-C10 40°; C5-C13-C14-C15 76° | 0.05
- 3: C1-C2-C3-C4 -76°; C4-C5-P6-C7 -61°; C5-P6-C8-Si9 167°; P6-C8-Si9-C10 172°; C5-C13-C14-C15 70° | 0.06
- 4: C1-C2-C3-C4 -76°; C4-C5-P6-C7 -61°; C5-P6-C8-Si9 168°; P6-C8-Si9-C10 -68°; C5-C13-C14-C15 179° | 0.24
- 5: C1-C2-C3-C4 -75°; C4-C5-P6-C7 77°; C5-P6-C8-Si9 166°; P6-C8-Si9-C10 53°; C5-C13-C14-C15 68° | 0.73

## CC[C@@H]1C[C@@H]([P@](C)C[Si](C)(C)C)[C@H]1CCO

- 1: C1-C2-C3-C4 -68°; C4-C5-P6-C7 -76°; C5-P6-C8-Si9 -170°; P6-C8-Si9-C10 -171°; C5-C13-C14-C15 -84° | 0.00
- 2: C1-C2-C3-C4 -75°; C4-C5-P6-C7 -68°; C5-P6-C8-Si9 -170°; P6-C8-Si9-C10 67°; C5-C13-C14-C15 -76° | 0.29
- 3: C1-C2-C3-C4 173°; C4-C5-P6-C7 -58°; C5-P6-C8-Si9 -176°; P6-C8-Si9-C10 53°; C5-C13-C14-C15 -77° | 1.25
- 4: C1-C2-C3-C4 174°; C4-C5-P6-C7 -59°; C5-P6-C8-Si9 -85°; P6-C8-Si9-C10 -51°; C5-C13-C14-C15 178° | 1.42
- 5: C1-C2-C3-C4 174°; C4-C5-P6-C7 31°; C5-P6-C8-Si9 -169°; P6-C8-Si9-C10 64°; C5-C13-C14-C15 178° | 1.70

## CC[C@@H]1C[C@H]([P@](C)C[Si](C)(C)C)[C@@H]1CCO

- 1: C1-C2-C3-C4 179°; C4-C5-P6-C7 166°; C5-P6-C8-Si9 -173°; P6-C8-Si9-C10 -52°; C5-C13-C14-C15 83° | 0.00
- 2: C1-C2-C3-C4 -68°; C4-C5-P6-C7 160°; C5-P6-C8-Si9 -173°; P6-C8-Si9-C10 -56°; C5-C13-C14-C15 86° | 0.04
- 3: C1-C2-C3-C4 -62°; C4-C5-P6-C7 175°; C5-P6-C8-Si9 -173°; P6-C8-Si9-C10 -175°; C5-C13-C14-C15 177° | 0.48
- 4: C1-C2-C3-C4 -62°; C4-C5-P6-C7 173°; C5-P6-C8-Si9 174°; P6-C8-Si9-C10 159°; C5-C13-C14-C15 177° | 0.99
- 5: C1-C2-C3-C4 -168°; C4-C5-P6-C7 74°; C5-P6-C8-Si9 -170°; P6-C8-Si9-C10 66°; C5-C13-C14-C15 174° | 1.87

## O=C(O)C[C@@H](O)/C=C/C(=O)c1cccs1

- 1: O1-C2-O3-H16 -1°; O1-C2-C4-C5 -11°; C2-C4-C5-O6 61°; C4-C5-O6-H20 -62°; C4-C5-C7-C8 -122°; hydrogen bond O6-H···O1 2.08 Å | 0.00
- 2: O1-C2-O3-H16 1°; O1-C2-C4-C5 33°; C2-C4-C5-O6 -61°; C4-C5-O6-H20 51°; C4-C5-C7-C8 -128°; hydrogen bond O6-H···O1 1.99 Å | 1.01
- 3: O1-C2-O3-H16 -1°; O1-C2-C4-C5 -9°; C2-C4-C5-O6 61°; C4-C5-O6-H20 -62°; C4-C5-C7-C8 108°; hydrogen bond O6-H···O1 2.09 Å | 2.00
- 4: O1-C2-O3-H16 2°; O1-C2-C4-C5 -126°; C2-C4-C5-O6 -73°; C4-C5-O6-H20 50°; C4-C5-C7-C8 -128° | 3.13
- 5: O1-C2-O3-H16 1°; O1-C2-C4-C5 28°; C2-C4-C5-O6 -62°; C4-C5-O6-H20 55°; C4-C5-C7-C8 13°; hydrogen bond O6-H···O1 2.02 Å | 3.19